A relaxed molecule: computed positions (Å); atoms in no particular order

{"atoms": ["H", "H", "H", "C", "C", "H", "C", "N", "C", "H", "H", "H", "H", "H", "H", "H", "C", "C", "C"],
 "positions": [[-1.075, 1.786, -0.594], [1.191, 1.418, 1.38], [0.313, 2.06, -1.666], [-0.817, 0.125, -1.992], [0.59, 0.52, 1.218], [-0.401, 0.726, 1.627], [-0.496, -0.821, -0.802], [-2.559, -1.144, 0.771], [0.473, 0.286, -0.27], [1.457, 0.079, -0.699], [-0.06, -1.789, -1.038], [1.308, -0.473, 3.007], [2.206, -0.886, 1.546], [0.597, -1.559, 1.822], [-0.167, -0.105, -2.834], [-1.849, 0.162, -2.327], [-1.647, -1.019, 0.069], [1.212, -0.667, 1.94], [-0.276, 1.303, -1.156]]}

Bonds of each atom but hydrogen, with their lengths:
C4: C7 1.554, H15 1.088, H16 1.086, C19 1.542
C5: H2 1.093, H6 1.092, C9 1.511, C18 1.522
C7: C4 1.554, C9 1.564, H11 1.088, C17 1.457
N8: C17 1.158
C9: C5 1.511, C7 1.564, H10 1.093, C19 1.543
C17: C7 1.457, N8 1.158
C18: C5 1.522, H12 1.089, H13 1.091, H14 1.090
C19: H1 1.090, H3 1.086, C4 1.542, C9 1.543

Triple bond: N8#C17

SMILES: CC[C@@H]1CC[C@@H]1C#N

Atoms in the order of the SMILES: C18, C5, C9, C19, C4, C7, C17, N8